Calculated heats of reaction (isolated molecules, 298.15 K, ±3 kJ/mol)

reaction: type; reaction enthalpy (kJ/mol); ΔG (kJ/mol); log10 K
- FC(F)(F)Oc1cnn[nH]1 + O[N+](=O)[O-] = O=[N+]([O-])c1nn[nH]c1OC(F)(F)F + O: nitration of the aromatic ring with nitric acid; -84.5; -78.2; 13.7
- C(=CC1CCCCC1)c1nn[nH]n1 + O = OC(CC1CCCCC1)c1nn[nH]n1: addition of water to the C=C bond; -28.1; 17.2; -3.0
- C#Cc1ccnc(C=O)c1 + CO = C#Cc1ccnc(C(O)OC)c1: addition of methanol to the carbonyl group; -47.3; 6.5; -1.1
- COC(=O)c1ccc([N+](=O)[O-])o1 + O[N+](=O)[O-] = COC(=O)c1cc([N+](=O)[O-])c([N+](=O)[O-])o1 + O: nitration of the aromatic ring with nitric acid; -65.0; -59.5; 10.4
- ClC1CCCNCN1 = C1=CNCNCC1 + Cl: loss of hydrogen chloride; 59.3; 13.1; -2.3
- N#Cc1ccc(CP(=O)(O)O)cc1 + C = CP(=O)(O)O + Cc1ccc(C#N)cc1: exchange of groups with methane; 3.8; -10.6; 1.9
- NC(=O)c1cccc(S)c1 + C = Cc1cccc(S)c1 + NC=O: exchange of groups with methane; 32.3; 18.7; -3.3
- O=[N+]([O-])c1cccc(Br)n1 + 3 [H][H] = Nc1cccc(Br)n1 + 2 O: reduction of the nitro group with hydrogen; -500.3; -486.3; 85.2
- NCCC(=O)OCC(F)(F)F + ClCl = NCCC(=O)OC(Cl)C(F)(F)F + Cl: chlorination of a saturated carbon; -104.0; -100.5; 17.6
- CC(=O)OC(N)C(=O)OCC=O + ClCl = NC(OC(=O)CCl)C(=O)OCC=O + Cl: chlorination of a saturated carbon; -93.5; -89.3; 15.7
- CC(=O)Oc1cscc1Br + O[N+](=O)[O-] = CC(=O)Oc1c(Br)csc1[N+](=O)[O-] + O: nitration of the aromatic ring with nitric acid; -99.4; -92.1; 16.1